**Computed vibrations (isolated molecules, harmonic)**

CC#C/C(CC(=O)O)=N/C, C7H9NO2:

Harmonic vibrations (cm^-1): 11, 19, 31, 61, 96, 115, 172, 274, 277, 314, 391, 415, 444, 512, 545, 568, 656, 666, 800, 894, 933, 1000, 1052, 1058, 1081, 1088, 1156, 1156, 1203, 1288, 1336, 1403, 1419, 1427, 1462, 1490, 1490, 1500, 1522, 1678, 1821, 2301, 3014, 3050, 3067, 3087, 3125, 3128, 3130, 3140, 3766
Zero-point energy: 393 kJ/mol
Entropy at 298.15 K (vibrations below 60 cm^-1 counted as 60): 454.9 J/(mol K)
Rotational constants (GHz): 1.641, 0.834, 0.619

CC(=O)CSCc1ccc(F)cc1, C10H11FOS:

Harmonic vibrations (cm^-1): 33, 53, 58, 82, 112, 132, 156, 208, 264, 323, 371, 386, 422, 425, 480, 514, 540, 566, 643, 686, 730, 751, 774, 808, 832, 853, 856, 861, 918, 962, 982, 1010, 1036, 1040, 1111, 1149, 1178, 1184, 1229, 1233, 1264, 1280, 1283, 1323, 1342, 1396, 1448, 1457, 1470, 1475, 1488, 1552, 1644, 1658, 1759, 3044, 3064, 3068, 3118, 3122, 3136, 3166, 3182, 3193, 3215, 3217
Zero-point energy: 492 kJ/mol
Entropy at 298.15 K (vibrations below 60 cm^-1 counted as 60): 478.4 J/(mol K)
Rotational constants (GHz): 1.500, 0.362, 0.320

C[C@@H](CN(C)C)ON(c1nnc(O)s1)C(F)(F)F, C8H13F3N4O2S:

Harmonic vibrations (cm^-1): 21, 25, 31, 42, 61, 73, 92, 118, 163, 185, 213, 223, 246, 261, 265, 301, 334, 361, 367, 396, 403, 418, 420, 444, 474, 501, 527, 556, 588, 616, 621, 640, 704, 717, 753, 784, 873, 881, 912, 928, 958, 1052, 1068, 1074, 1095, 1108, 1119, 1129, 1185, 1198, 1199, 1212, 1242, 1252, 1290, 1308, 1312, 1327, 1355, 1376, 1417, 1421, 1424, 1448, 1473, 1494, 1495, 1500, 1505, 1509, 1512, 1519, 1532, 1558, 2947, 2953, 2960, 3048, 3063, 3079, 3082, 3089, 3126, 3130, 3132, 3148, 3772
Zero-point energy: 608 kJ/mol
Entropy at 298.15 K (vibrations below 60 cm^-1 counted as 60): 584.9 J/(mol K)
Rotational constants (GHz): 0.437, 0.290, 0.217

FC(F)(F)n1nnnc1S, C2HF3N4S:

Harmonic vibrations (cm^-1): 13, 110, 159, 237, 272, 292, 377, 421, 449, 513, 596, 615, 700, 716, 784, 952, 996, 1068, 1093, 1118, 1259, 1289, 1306, 1352, 1448, 1478, 2709
Zero-point energy: 134 kJ/mol
Entropy at 298.15 K (vibrations below 60 cm^-1 counted as 60): 384.4 J/(mol K)
Rotational constants (GHz): 1.645, 1.148, 0.765

C#C[C@@H]1C[C@H]1/C=C/c1cccs1, C11H10S:

Harmonic vibrations (cm^-1): 31, 50, 78, 100, 144, 168, 226, 279, 336, 416, 442, 501, 512, 538, 584, 612, 650, 662, 704, 707, 766, 796, 814, 850, 870, 882, 905, 914, 936, 979, 1061, 1074, 1079, 1084, 1099, 1110, 1152, 1224, 1233, 1248, 1310, 1332, 1335, 1393, 1431, 1476, 1497, 1564, 1699, 2174, 3136, 3155, 3159, 3161, 3176, 3208, 3226, 3249, 3255, 3465
Zero-point energy: 450 kJ/mol
Entropy at 298.15 K (vibrations below 60 cm^-1 counted as 60): 448.7 J/(mol K)
Rotational constants (GHz): 2.943, 0.306, 0.284

CP(C)c1[nH]ncc1N, C5H10N3P:

Harmonic vibrations (cm^-1): 30, 104, 139, 198, 202, 224, 235, 259, 284, 347, 418, 444, 480, 669, 681, 689, 699, 725, 776, 828, 846, 890, 914, 957, 969, 1071, 1148, 1184, 1229, 1275, 1319, 1333, 1388, 1452, 1464, 1469, 1478, 1481, 1519, 1606, 1662, 3028, 3030, 3112, 3116, 3133, 3134, 3250, 3533, 3632, 3688
Zero-point energy: 405 kJ/mol
Entropy at 298.15 K (vibrations below 60 cm^-1 counted as 60): 413.3 J/(mol K)
Rotational constants (GHz): 2.235, 1.042, 0.865